Electron affinities of radicals (computed, gas phase, 298.15 K, ±2 kJ/mol)

radical: anion | electron affinity (kJ/mol)
- Cc1ccc(C=NOC(=O)[CH]P(C)C)cc1: Cc1ccc(C=NOC(=O)[CH-]P(C)C)cc1 | 216.9
- [CH2]C(=O)Oc1cccc2cc(C=C)[nH]c12: C=Cc1cc2cccc(OC([CH2-])=O)c2[nH]1 | 245.0
- C#Cc1cccc(C(=O)OC[S])c1: C#Cc1cccc(C(=O)OC[S-])c1 | 248.8
- C=CC1=Cc2cccc(OC(C)=O)c2[N]1: C=Cc1cc2cccc(OC(C)=O)c2[n-]1 | 277.4
- CC(C)(C)c1cc(C([O])=O)n[nH]1: CC(C)(C)c1cc(C(=O)[O-])n[nH]1 | 324.0
- [C]#Cc1cccc(C(=O)OCS)c1: [C-]#Cc1cccc(C(=O)OCS)c1 | 333.0
- CC(C)(C)C1=CC(C(=O)O)=N[N]1: CC(C)(C)c1cc(C(=O)O)n[n-]1 | 365.5
- C#CCCCOS([O])(=O)=O: C#CCCCOS(=O)(=O)[O-] | 468.4